Proton affinities, calculated (isolated molecules, 298.15 K, from a machine-learned potential, ±0.5 kcal/mol)

N#Cc1cc(C(=O)O)oc1C1CC1

ion formed: atom; proton affinity (kcal/mol)
N#Cc1cc(C(O)=[OH+])oc1C1CC1: O; 196.8
[NH+]#Cc1cc(C(=O)O)oc1C1CC1: N; 192.9

Sc1ccc(-c2ccco2)o1

[SH2+]c1ccc(-c2ccco2)o1: S; 187.9

CN(C)CC=NCN(C)C

CN(C)CC=NC[NH+](C)C: N; 236.8
CN(C)CN=CC[NH+](C)C: N; 234.9
CN(C)CC=[NH+]CN(C)C: N; 234.8